## Electron affinities of radicals, computed (isolated molecules, 298.15 K, ±2 kJ/mol)

| radical | anion | electron affinity (kJ/mol) |
| --- | --- | --- |
| CCOC1C[N]CN1 | CCOC1C[N-]CN1 | 86 |
| CCOC1CNC[N]1 | CCOC1CNC[N-]1 | 135 |
| CCOC1C[N]CNC1 | CCOC1C[N-]CNC1 | 106 |
| CCOCC1CCC[N]1 | CCOCC1CCC[N-]1 | 89 |
| CCOCC1CC[N]C1 | CCOCC1CC[N-]C1 | 72 |